## Geometry and vibrations of N[C@H]1OCC[C@@H]1C#Cc1ccccn1, C11H12N2O, computed (gas phase, Å, at the energy minimum)

Vibrational wavenumbers, cm⁻¹: 10, 32, 44, 52, 130, 134, 209, 263, 293, 348, 372, 408, 461, 473, 529, 548, 552, 592, 637, 655, 751, 777, 792, 824, 866, 895, 908, 953, 974, 984, 1004, 1012, 1049, 1051, 1070, 1099, 1113, 1116, 1164, 1181, 1193, 1228, 1260, 1264, 1291, 1305, 1315, 1327, 1343, 1386, 1394, 1458, 1462, 1500, 1504, 1539, 1610, 1632, 1671, 2305, 3020, 3023, 3055, 3070, 3100, 3134, 3174, 3193, 3210, 3216, 3513, 3603
Zero-point energy: 133.8 kcal/mol
Entropy at 298.15 K (vibrations below 60 cm^-1 counted as 60): 472.4 J/(mol K)
Rotational constants (GHz): 2.026, 0.266, 0.240

26
N[C@H]1OCC[C@@H]1C#Cc1ccccn1
H 1.2764 2.7357 0.7359
H -1.1220 -2.5488 -1.9436
N -3.1723 0.8131 0.1987
C 0.8572 0.2647 -0.1391
C 2.1810 2.1477 0.6920
C 2.1196 0.8225 0.2505
H -1.0089 -2.6935 -0.1839
C -3.0449 -2.4993 -0.8924
C -1.5251 -0.7054 -0.8226
H -2.1611 -0.6243 1.2461
C -1.5542 -2.2220 -1.0011
C 4.5319 1.8568 0.9803
C 4.3692 0.5517 0.5302
N 3.1978 0.0275 0.1688
C -0.2283 -0.1560 -0.4618
H 5.5112 2.2187 1.2564
C 3.4097 2.6705 1.0622
H 3.4892 3.6917 1.4066
H -1.8800 -0.2245 -1.7401
H -3.2700 -3.4969 -0.5205
H 5.2222 -0.1102 0.4542
H -3.5403 -2.3681 -1.8584
H -3.8225 0.9463 0.9601
O -3.5544 -1.5393 0.0337
H -3.6846 0.9327 -0.6658
C -2.5968 -0.4912 0.2537